Reaction enthalpies from bond strengths, computed (isolated molecules, 298.15 K, bond dissociation enthalpies in kcal/mol, ±0.6 kcal/mol)

C=CC=C(C(=O)C(F)F)c1ccc(N)cc1 + water, O → OC(F)F + C=CC=C(C=O)c1ccc(N)cc1
Broken: C-C in C=CC=C(C(=O)C(F)F)c1ccc(N)cc1 80.1, O-H in water, O 118.6
Formed: C-O in OC(F)F 111.9, C-H in C=CC=C(C=O)c1ccc(N)cc1 90.2
ΔH = 198.7 - 202.1 = -3.4 kcal/mol

COc1cccc(NC(=O)CC(F)(F)F)c1 + hydrogen chloride, Cl → COc1cccc(NC(=O)CCl)c1 + fluoroform, FC(F)F
Broken: C-C in COc1cccc(NC(=O)CC(F)(F)F)c1 94.2, Cl-H in hydrogen chloride, Cl 103.0
Formed: C-Cl in COc1cccc(NC(=O)CCl)c1 79.7, C-H in fluoroform, FC(F)F 106.6
ΔH = 197.2 - 186.3 = 10.9 kcal/mol

C#Cc1cccc(C(=O)CCl)c1 + chloromethane, CCl → methane, C + C#Cc1cc(C(=O)CCl)ccc1Cl
Broken: H-C in C#Cc1cccc(C(=O)CCl)c1 114.2, C-Cl in chloromethane, CCl 83.6
Formed: H-C in methane, C 104.7, C-Cl in C#Cc1cc(C(=O)CCl)ccc1Cl 97.1
ΔH = 197.8 - 201.8 = -4.0 kcal/mol

O=Cc1cc2cccc(F)c2[nH]1 + hydrogen bromide, Br → O=Cc1cc2cccc(Br)c2[nH]1 + hydrogen fluoride, F
Broken: C-F in O=Cc1cc2cccc(F)c2[nH]1 125.8, Br-H in hydrogen bromide, Br 87.2
Formed: C-Br in O=Cc1cc2cccc(Br)c2[nH]1 83.9, F-H in hydrogen fluoride, F 136.3
ΔH = 213.0 - 220.2 = -7.2 kcal/mol